Tautomers (computed, gas phase, 298.15 K, from a machine-learned potential, ±2 kJ/mol)

{"tautomer_a": "C=C(O)OCC(C(=O)O)=C(O)NC", "tautomer_b": "CNC(=O)C(COC(C)=O)C(=O)O", "delta_h_a_to_b_kj_per_mol": -148, "delta_g_a_to_b_kj_per_mol": -150}
{"tautomer_a": "C=C(O)OCC(C(=O)O)C(=O)NC", "tautomer_b": "CNC(=O)C(COC(C)=O)C(=O)O", "delta_h_a_to_b_kj_per_mol": -104, "delta_g_a_to_b_kj_per_mol": -109}
{"tautomer_a": "C=C(O)OCC(C(O)=NC)=C(O)O", "tautomer_b": "CNC(=O)C(COC(C)=O)C(=O)O", "delta_h_a_to_b_kj_per_mol": -211, "delta_g_a_to_b_kj_per_mol": -214}
{"tautomer_a": "CN=C(O)C(COC(C)=O)=C(O)O", "tautomer_b": "CNC(=O)C(COC(C)=O)C(=O)O", "delta_h_a_to_b_kj_per_mol": -87, "delta_g_a_to_b_kj_per_mol": -90}